# Proton affinities, calculated (isolated molecules, 298.15 K, ±1.8 kJ/mol)

## OCCc1nnno1

ion formed: atom, proton affinity (kJ/mol)
OCCc1[nH+]nno1: N, 841.4
OCCc1n[nH+]no1: N, 783.2
OCCc1nn[nH+]o1: N, 742.1

## CC1CC(=O)N1

CC1CC(=[OH+])N1: O, 871.2